Calculated deprotonation enthalpies (gas phase, 298.15 K, machine-learned potential, ±0.6 kcal/mol):

NS(=O)(=O)CC(O)(CN=CC1CCCCCCC1)c1nnsn1:

| ion formed | atom | deprotonation enthalpy (kcal/mol) |
| --- | --- | --- |
| [NH-]S(=O)(=O)CC(O)(CN=CC1CCCCCCC1)c1nnsn1 | N | 334.5 |
| NS(=O)(=O)[CH-]C(O)(CN=CC1CCCCCCC1)c1nnsn1 | C | 355.6 |

NC(=O)C(N)C(=O)OC[N+](=O)[O-]:

| ion formed | atom | deprotonation enthalpy (kcal/mol) |
| --- | --- | --- |
| NC(=O)[C-](N)C(=O)OC[N+](=O)[O-] | C | 339.9 |
| NC(=O)C(N)C(=O)O[CH-][N+](=O)[O-] | C | 345.8 |
| [NH-]C(=O)C(N)C(=O)OC[N+](=O)[O-] | N | 346.4 |
| [NH-]C(C(N)=O)C(=O)OC[N+](=O)[O-] | N | 365.7 |

CS(=O)(=O)n1ccc(=O)cc1:

| ion formed | atom | deprotonation enthalpy (kcal/mol) |
| --- | --- | --- |
| [CH2-]S(=O)(=O)n1ccc(=O)cc1 | C | 340.3 |

COC(=O)c1cc(C(C)=O)nc(C)n1:

| ion formed | atom | deprotonation enthalpy (kcal/mol) |
| --- | --- | --- |
| [CH2-]C(=O)c1cc(C(=O)OC)nc(C)n1 | C | 353.6 |